Reaction thermochemistry (calculated, isolated molecules, 298.15 K, ±0.4 to 0.9 kcal/mol)

reaction: type | reaction enthalpy (kcal/mol) | ΔG (kcal/mol)
CSc1ccnc(F)c1 + nitric acid (O[N+](=O)[O-]) → CSc1cc(F)ncc1[N+](=O)[O-] + water (O): nitration of the aromatic ring with nitric acid | -20.3 | -19.1
CSc1ccnc(F)c1 + chlorine (ClCl) → CSc1cc(F)nc(Cl)c1 + hydrogen chloride (Cl): chlorination of the aromatic ring | -29.6 | -29.1
CSCBr + hydrogen chloride (Cl) → CSCCl + hydrogen bromide (Br): exchange of bromine for chlorine | 2.5 | 2.4
CSCBr + chlorine (ClCl) → CSC(Cl)Br + hydrogen chloride (Cl): chlorination of a saturated carbon | -24.6 | -23.9
CC(C)(C)CC(=O)Cl + methane (C) → acetyl chloride (CC(=O)Cl) + neopentane (CC(C)(C)C): exchange of groups with methane | 2.0 | 1.0
CC(C)(C)CC(=O)Cl + chlorine (ClCl) → CC(C)(CCl)CC(=O)Cl + hydrogen chloride (Cl): chlorination of a saturated carbon | -28.9 | -28.2
O=CCOc1cccc(C=O)c1 + methane (C) → formaldehyde (C=O) + CCOc1cccc(C=O)c1: exchange of groups with methane | 6.3 | 5.5
O=CCOc1cccc(C=O)c1 + hydrogen ([H][H]) → O=Cc1cccc(OCCO)c1: hydrogenation of the C=O bond | -21.1 | -11.9
NC=CCC(N)=O + methane (C) → C=CN + CCC(N)=O: exchange of groups with methane | 6.5 | 3.4
NC=CCC(N)=O + 1,3-butadiene (C=CC=C) → NC(=O)CC1CC=CCC1N: Diels-Alder reaction with 1,3-butadiene | -36.1 | -20.8
CC#CC(=S)CC(=O)O + chlorine (ClCl) → O=C(O)CC(=S)C#CCCl + hydrogen chloride (Cl): chlorination of a saturated carbon | -23.2 | -22.2
CC#CC(=S)CC(=O)O + methylamine (CN) → CC#CC(=S)CC(=O)NC + water (O): condensation of the acid with methylamine | -8.5 | -7.9
FC(F)(F)OC1CCC2COCSC2C1 + hydrogen peroxide (OO) → O=S1COCC2CCC(OC(F)(F)F)CC21 + water (O): oxidation of the sulfur atom with hydrogen peroxide | -49.5 | -48.3
FC(F)(F)OC1CCC2COCSC2C1 + chlorine (ClCl) → FC(F)(F)OC1(Cl)CCC2COCSC2C1 + hydrogen chloride (Cl): chlorination of a saturated carbon | -28.5 | -27.2
CNC1CCNC(Cl)C1 → CNC1C=CNCC1 + hydrogen chloride (Cl): loss of hydrogen chloride | 12.2 | 1.1
CNC1CCNC(Cl)C1 + chlorine (ClCl) → ClCNC1CCNC(Cl)C1 + hydrogen chloride (Cl): chlorination of a saturated carbon | -38.5 | -37.7
CC(C)(C)c1cscc1S + nitric acid (O[N+](=O)[O-]) → CC(C)(C)c1c(S)csc1[N+](=O)[O-] + water (O): nitration of the aromatic ring with nitric acid | -17.1 | -15.9
CC(C)(C)c1cscc1S + chlorine (ClCl) → CC(C)(C)c1c(S)csc1Cl + hydrogen chloride (Cl): chlorination of the aromatic ring | -20.2 | -19.2
N#CC1CCCC(c2ccccc2)C1 + chlorine (ClCl) → N#CC1CCCC(c2ccccc2Cl)C1 + hydrogen chloride (Cl): chlorination of the aromatic ring | -28.8 | -28.2
N#CC1CCCC(c2ccccc2)C1 + water (O) → NC(=O)C1CCCC(c2ccccc2)C1: addition of water to the C≡N bond | -16.5 | -5.9
N#Cc1ccc(C(CO)=NO)cc1 + chlorine (ClCl) → N#Cc1ccc(C(CO)=NO)cc1Cl + hydrogen chloride (Cl): chlorination of the aromatic ring | -27.1 | -26.4
N#Cc1ccc(C(CO)=NO)cc1 + methane (C) → hydrogen cyanide (C#N) + Cc1ccc(C(CO)=NO)cc1: exchange of groups with methane | 8.3 | 7.3
CC(=O)C1CCCC1F + hydrogen cyanide (C#N) → CC(O)(C#N)C1CCCC1F: addition of hydrogen cyanide to the carbonyl group | -11.4 | 0.5
CC(=O)C1CCCC1F + chlorine (ClCl) → CC(=O)C1(Cl)CCCC1F + hydrogen chloride (Cl): chlorination of a saturated carbon | -29.4 | -28.6